## Enthalpies of homolysis, calculated (gas phase, 298.15 K, from a machine-learned potential, ±0.5 kcal/mol)

### COc1nccc(S(C)(=O)=O)n1

{"bond": "C-O", "radicals_formed": "methyl radical, [CH3] + CS(=O)(=O)c1ccnc([O])n1", "enthalpy_of_homolysis_kcal_per_mol": 81.5}
{"bond": "C-O", "radicals_formed": "methoxy radical, C[O] + CS(=O)(=O)c1ccn[c]n1", "enthalpy_of_homolysis_kcal_per_mol": 108.9}
{"bond": "C-S", "radicals_formed": "COc1n[c]ccn1 + C[S](=O)=O", "enthalpy_of_homolysis_kcal_per_mol": 74.2}
{"bond": "C-S", "radicals_formed": "COc1nccc([S](=O)=O)n1 + methyl radical, [CH3]", "enthalpy_of_homolysis_kcal_per_mol": 73.7}
{"bond": "C-H", "radicals_formed": "[CH2]Oc1nccc(S(C)(=O)=O)n1 + hydrogen atom, [H]", "enthalpy_of_homolysis_kcal_per_mol": 99.3}
{"bond": "C-H", "radicals_formed": "COc1n[c]cc(S(C)(=O)=O)n1 + hydrogen atom, [H]", "enthalpy_of_homolysis_kcal_per_mol": 107.3}
{"bond": "C-H", "radicals_formed": "COc1nc[c]c(S(C)(=O)=O)n1 + hydrogen atom, [H]", "enthalpy_of_homolysis_kcal_per_mol": 118.3}
{"bond": "C-H", "radicals_formed": "[CH2]S(=O)(=O)c1ccnc(OC)n1 + hydrogen atom, [H]", "enthalpy_of_homolysis_kcal_per_mol": 104.8}

### COc1ncccn1

{"bond": "C-O", "radicals_formed": "methyl radical, [CH3] + [O]c1ncccn1", "enthalpy_of_homolysis_kcal_per_mol": 80.5}
{"bond": "C-O", "radicals_formed": "methoxy radical, C[O] + [c]1ncccn1", "enthalpy_of_homolysis_kcal_per_mol": 107.5}
{"bond": "C-H", "radicals_formed": "[CH2]Oc1ncccn1 + hydrogen atom, [H]", "enthalpy_of_homolysis_kcal_per_mol": 98.8}
{"bond": "C-H", "radicals_formed": "COc1n[c]ccn1 + hydrogen atom, [H]", "enthalpy_of_homolysis_kcal_per_mol": 106.4}
{"bond": "C-H", "radicals_formed": "COc1nc[c]cn1 + hydrogen atom, [H]", "enthalpy_of_homolysis_kcal_per_mol": 115.9}

### CP(C)c1ccnc(C(F)(F)F)n1

{"bond": "C-P", "radicals_formed": "methyl radical, [CH3] + C[P]c1ccnc(C(F)(F)F)n1", "enthalpy_of_homolysis_kcal_per_mol": 71.0}
{"bond": "C-P", "radicals_formed": "C[P]C + FC(F)(F)c1n[c]ccn1", "enthalpy_of_homolysis_kcal_per_mol": 81.5}
{"bond": "C-C", "radicals_formed": "CP(C)c1ccn[c]n1 + F[C](F)F", "enthalpy_of_homolysis_kcal_per_mol": 102.9}
{"bond": "C-F", "radicals_formed": "CP(C)c1ccnc([C](F)F)n1 + fluorine atom, [F]", "enthalpy_of_homolysis_kcal_per_mol": 118.0}
{"bond": "C-H", "radicals_formed": "[CH2]P(C)c1ccnc(C(F)(F)F)n1 + hydrogen atom, [H]", "enthalpy_of_homolysis_kcal_per_mol": 97.6}
{"bond": "C-H", "radicals_formed": "CP(C)c1[c]cnc(C(F)(F)F)n1 + hydrogen atom, [H]", "enthalpy_of_homolysis_kcal_per_mol": 115.0}
{"bond": "C-H", "radicals_formed": "CP(C)c1c[c]nc(C(F)(F)F)n1 + hydrogen atom, [H]", "enthalpy_of_homolysis_kcal_per_mol": 107.4}

### CP(C)c1ccnc(CN)n1

{"bond": "C-P", "radicals_formed": "methyl radical, [CH3] + C[P]c1ccnc(CN)n1", "enthalpy_of_homolysis_kcal_per_mol": 71.0}
{"bond": "C-P", "radicals_formed": "C[P]C + NCc1n[c]ccn1", "enthalpy_of_homolysis_kcal_per_mol": 79.6}
{"bond": "C-C", "radicals_formed": "CP(C)c1ccn[c]n1 + [CH2]N", "enthalpy_of_homolysis_kcal_per_mol": 94.1}
{"bond": "C-N", "radicals_formed": "[CH2]c1nccc(P(C)C)n1 + amino radical, [NH2]", "enthalpy_of_homolysis_kcal_per_mol": 76.3}
{"bond": "C-H", "radicals_formed": "[CH2]P(C)c1ccnc(CN)n1 + hydrogen atom, [H]", "enthalpy_of_homolysis_kcal_per_mol": 98.0}
{"bond": "C-H", "radicals_formed": "CP(C)c1[c]cnc(CN)n1 + hydrogen atom, [H]", "enthalpy_of_homolysis_kcal_per_mol": 114.7}
{"bond": "C-H", "radicals_formed": "CP(C)c1c[c]nc(CN)n1 + hydrogen atom, [H]", "enthalpy_of_homolysis_kcal_per_mol": 105.9}
{"bond": "C-H", "radicals_formed": "CP(C)c1ccnc([CH]N)n1 + hydrogen atom, [H]", "enthalpy_of_homolysis_kcal_per_mol": 76.2}
{"bond": "N-H", "radicals_formed": "CP(C)c1ccnc(C[NH])n1 + hydrogen atom, [H]", "enthalpy_of_homolysis_kcal_per_mol": 100.0}

### CP(C)c1ccncn1

{"bond": "C-P", "radicals_formed": "methyl radical, [CH3] + C[P]c1ccncn1", "enthalpy_of_homolysis_kcal_per_mol": 71.0}
{"bond": "C-P", "radicals_formed": "C[P]C + [c]1ccncn1", "enthalpy_of_homolysis_kcal_per_mol": 79.9}
{"bond": "C-H", "radicals_formed": "[CH2]P(C)c1ccncn1 + hydrogen atom, [H]", "enthalpy_of_homolysis_kcal_per_mol": 97.5}
{"bond": "C-H", "radicals_formed": "CP(C)c1[c]cncn1 + hydrogen atom, [H]", "enthalpy_of_homolysis_kcal_per_mol": 114.2}
{"bond": "C-H", "radicals_formed": "CP(C)c1c[c]ncn1 + hydrogen atom, [H]", "enthalpy_of_homolysis_kcal_per_mol": 106.3}
{"bond": "C-H", "radicals_formed": "CP(C)c1ccn[c]n1 + hydrogen atom, [H]", "enthalpy_of_homolysis_kcal_per_mol": 108.1}

### CP(C)c1nccc(F)n1

{"bond": "C-P", "radicals_formed": "methyl radical, [CH3] + C[P]c1nccc(F)n1", "enthalpy_of_homolysis_kcal_per_mol": 72.7}
{"bond": "C-P", "radicals_formed": "C[P]C + Fc1ccn[c]n1", "enthalpy_of_homolysis_kcal_per_mol": 83.6}
{"bond": "C-F", "radicals_formed": "CP(C)c1n[c]ccn1 + fluorine atom, [F]", "enthalpy_of_homolysis_kcal_per_mol": 125.8}
{"bond": "C-H", "radicals_formed": "[CH2]P(C)c1nccc(F)n1 + hydrogen atom, [H]", "enthalpy_of_homolysis_kcal_per_mol": 98.0}
{"bond": "C-H", "radicals_formed": "CP(C)c1n[c]cc(F)n1 + hydrogen atom, [H]", "enthalpy_of_homolysis_kcal_per_mol": 107.6}
{"bond": "C-H", "radicals_formed": "CP(C)c1nc[c]c(F)n1 + hydrogen atom, [H]", "enthalpy_of_homolysis_kcal_per_mol": 116.3}